## Computed electron affinities of radicals (isolated molecules, 298.15 K, machine-learned potential, ±2 kJ/mol)

{"radical": "COC(=O)c1cccc(NC[NH])c1", "anion": "COC(=O)c1cccc(NC[NH-])c1", "electron_affinity_kj_per_mol": 146}
{"radical": "COC(=O)c1cccc([N]CN)c1", "anion": "COC(=O)c1cccc([N-]CN)c1", "electron_affinity_kj_per_mol": 196}